## Calculated bond strengths (gas phase, 298.15 K, some bonds left out, machine-learned potential, ±0.6 kcal/mol)

### NCc1cccc(C(=O)CO)c1

bond	radicals formed	bond dissociation enthalpy (kcal/mol)
C-N	amino radical, [NH2] + [CH2]c1cccc(C(=O)CO)c1	73.8
C-H	N[CH]c1cccc(C(=O)CO)c1 + hydrogen atom, [H]	80.1
C-H	NCc1cccc(C(=O)[CH]O)c1 + hydrogen atom, [H]	80.6
C-C	NCc1cccc([C]=O)c1 + [CH2]O	83.1
C-O	[CH2]C(=O)c1cccc(CN)c1 + hydroxyl radical, [OH]	90.8
C-C	[CH2]N + O=C(CO)c1c[c]ccc1	96.0
N-H	[NH]Cc1cccc(C(=O)CO)c1 + hydrogen atom, [H]	100.0
C-C	NCc1c[c]ccc1 + O=[C]CO	101.4
O-H	NCc1cccc(C(=O)C[O])c1 + hydrogen atom, [H]	109.5
C-H	NCc1cc[c]c(C(=O)CO)c1 + hydrogen atom, [H]	112.3
C-H	NCc1[c]c(C(=O)CO)ccc1 + hydrogen atom, [H]	112.5
C-H	NCc1[c]ccc(C(=O)CO)c1 + hydrogen atom, [H]	112.7
C-H	NCc1c[c]cc(C(=O)CO)c1 + hydrogen atom, [H]	112.8

### CP(CC(=O)Nc1ccc(N)cc1)c1cccc([N+](=O)[O-])c1

bond	radicals formed	bond dissociation enthalpy (kcal/mol)
C-P	C[P]c1cccc([N+](=O)[O-])c1 + [CH2]C(=O)Nc1ccc(N)cc1	70.5
C-P	methyl radical, [CH3] + Nc1ccc(NC(=O)C[P]c2cccc([N+](=O)[O-])c2)cc1	76.5
C-N	CP(C[C]=O)c1cccc([N+](=O)[O-])c1 + [NH]c1ccc(N)cc1	84.4
C-C	[CH2]P(C)c1cccc([N+](=O)[O-])c1 + Nc1ccc(N[C]=O)cc1	87.5
N-H	CP(CC(=O)[N]c1ccc(N)cc1)c1cccc([N+](=O)[O-])c1 + hydrogen atom, [H]	89.0
N-H	CP(CC(=O)Nc1ccc([NH])cc1)c1cccc([N+](=O)[O-])c1 + hydrogen atom, [H]	89.3
C-P	C[P]CC(=O)Nc1ccc(N)cc1 + O=[N+]([O-])c1c[c]ccc1	90.0
C-H	CP([CH]C(=O)Nc1ccc(N)cc1)c1cccc([N+](=O)[O-])c1 + hydrogen atom, [H]	95.1
C-H	[CH2]P(CC(=O)Nc1ccc(N)cc1)c1cccc([N+](=O)[O-])c1 + hydrogen atom, [H]	98.2
C-N	CP(CC(=O)Nc1cc[c]cc1)c1cccc([N+](=O)[O-])c1 + amino radical, [NH2]	105.0
C-H	CP(CC(=O)Nc1ccc(N)cc1)c1[c]ccc([N+](=O)[O-])c1 + hydrogen atom, [H]	112.9
C-H	CP(CC(=O)Nc1ccc(N)cc1)c1c[c]cc([N+](=O)[O-])c1 + hydrogen atom, [H]	113.1
C-H	CP(CC(=O)Nc1[c]cc(N)cc1)c1cccc([N+](=O)[O-])c1 + hydrogen atom, [H]	113.3
C-H	CP(CC(=O)Nc1c[c]c(N)cc1)c1cccc([N+](=O)[O-])c1 + hydrogen atom, [H]	113.3
C-N	CP(CC([NH])=O)c1cccc([N+](=O)[O-])c1 + Nc1cc[c]cc1	113.7
C-H	CP(CC(=O)Nc1ccc(N)cc1)c1[c]c([N+](=O)[O-])ccc1 + hydrogen atom, [H]	114.9
C-H	CP(CC(=O)Nc1ccc(N)cc1)c1cc[c]c([N+](=O)[O-])c1 + hydrogen atom, [H]	115.5